Conformers, computed (isolated molecules, atoms numbered as in the SMILES, hydrogens last, ±0.4 kJ/mol)

C=CN[C@H]1[C@@H](C#N)[C@H]1C(=O)OCC(=O)C1CSCSC1

conformer	shape	energy above the lowest (kJ/mol)
1	C1-C2-N3-C4 142°; C2-N3-C4-C5 -163°; C5-C8-C9-O10 38°; C8-C9-O11-C12 176°; C9-O11-C12-C13 -72°; C13 on C15 equatorial; hydrogen bond N3-H···O10 2.24 Å	0.00
2	C1-C2-N3-C4 -8°; C2-N3-C4-C5 -148°; C5-C8-C9-O10 28°; C8-C9-O11-C12 177°; C9-O11-C12-C13 -69°	5.98
3	C1-C2-N3-C4 -144°; C2-N3-C4-C5 -149°; C5-C8-C9-O10 -138°; C8-C9-O11-C12 178°; C9-O11-C12-C13 -69°; C13 on C15 equatorial	6.44
4	C1-C2-N3-C4 9°; C2-N3-C4-C5 81°; C5-C8-C9-O10 57°; C8-C9-O11-C12 -177°; C9-O11-C12-C13 69°; hydrogen bond N3-H···O10 2.04 Å	9.20
5	C1-C2-N3-C4 9°; C2-N3-C4-C5 81°; C5-C8-C9-O10 56°; C8-C9-O11-C12 -177°; C9-O11-C12-C13 71°; hydrogen bond N3-H···O10 2.04 Å	9.23

C=CN[C@H]1[C@@H](C#N)[C@@H]1C(=O)OCC(=O)C1CSCSC1

conformer	shape	energy above the lowest (kJ/mol)
1	C1-C2-N3-C4 12°; C2-N3-C4-C5 -161°; C5-C8-C9-O10 -32°; C8-C9-O11-C12 -177°; C9-O11-C12-C13 -73°; C13 on C15 equatorial	0.00
2	C1-C2-N3-C4 142°; C2-N3-C4-C5 81°; C5-C8-C9-O10 -26°; C8-C9-O11-C12 172°; C9-O11-C12-C13 -68°; C13 on C15 equatorial	7.10
3	C1-C2-N3-C4 153°; C2-N3-C4-C5 -149°; C5-C8-C9-O10 -30°; C8-C9-O11-C12 -176°; C9-O11-C12-C13 68°; C13 on C15 equatorial	9.08
4	C1-C2-N3-C4 13°; C2-N3-C4-C5 -159°; C5-C8-C9-O10 -29°; C8-C9-O11-C12 178°; C9-O11-C12-C13 -175°; C13 on C15 equatorial	12.61
5	C1-C2-N3-C4 -8°; C2-N3-C4-C5 -144°; C5-C8-C9-O10 -27°; C8-C9-O11-C12 179°; C9-O11-C12-C13 -176°; C13 on C15 axial	16.23